## Conformers of C=COC(=O)CB(O)O, calculated (gas phase, atoms numbered as in the SMILES, hydrogens last, ±0.4 kJ/mol)

conformer,shape,ΔE (kJ/mol)
1,C1-C2-O3-C4 -178°; C2-O3-C4-O5 0°; O3-C4-C6-B7 145°; C4-C6-B7-O8 -160°; C6-B7-O8-H15 -178°; hydrogen bond O9-H···O5 1.95 Å,0.00
2,C1-C2-O3-C4 -176°; C2-O3-C4-O5 0°; O3-C4-C6-B7 60°; C4-C6-B7-O8 146°; C6-B7-O8-H15 177°,7.77
3,C1-C2-O3-C4 -179°; C2-O3-C4-O5 0°; O3-C4-C6-B7 63°; C4-C6-B7-O8 144°; C6-B7-O8-H15 -4°,18.31

16
C=COC(=O)CB(O)O conformer 1, 0.00 kJ/mol
C -1.94 2.46 -1.72
C -0.94 2.01 -0.98
O -0.99 0.71 -0.50
C 0.04 0.30 0.28
O 0.97 1.01 0.58
C -0.13 -1.12 0.72
B 1.24 -1.92 0.84
O 1.16 -3.28 0.81
O 2.43 -1.30 0.98
H -1.91 3.47 -2.10
H -2.79 1.83 -1.96
H -0.06 2.57 -0.70
H -0.87 -1.63 0.11
H -0.55 -1.08 1.74
H 2.03 -3.68 0.92
H 2.32 -0.34 0.97

16
C=COC(=O)CB(O)O conformer 2, 7.77 kJ/mol
C -1.02 -2.81 0.89
C -1.12 -1.87 -0.03
O -0.61 -0.60 0.22
C -0.82 0.36 -0.74
O -1.39 0.14 -1.77
C -0.21 1.65 -0.31
B 1.36 1.59 -0.05
O 2.08 2.70 -0.35
O 1.99 0.51 0.48
H -1.41 -3.79 0.68
H -0.57 -2.62 1.85
H -1.56 -1.98 -1.01
H -0.66 1.93 0.64
H -0.45 2.41 -1.04
H 3.01 2.60 -0.12
H 1.38 -0.21 0.65

16
C=COC(=O)CB(O)O conformer 3, 18.31 kJ/mol
C 1.29 2.83 -0.44
C 1.33 1.55 -0.77
O 0.64 0.63 0.01
C 0.72 -0.69 -0.37
O 1.34 -1.06 -1.32
C -0.09 -1.54 0.55
B -1.66 -1.20 0.54
O -2.59 -2.18 0.67
O -2.12 0.07 0.43
H 1.82 3.55 -1.05
H 0.75 3.18 0.42
H 1.85 1.13 -1.61
H 0.25 -1.34 1.57
H 0.11 -2.58 0.32
H -2.22 -3.06 0.72
H -1.41 0.70 0.34